Computed isomers of C10H16O2 (isolated molecules, 298.15 K, ±0.01 eV)

{"isomer": "CO[C@@H]1CC[C@H](C2CCC2)C1=O", "delta_h_relative_to_the_lowest_isomer_listed_ev": 0.000}
{"isomer": "CO[C@@H]1CC[C@@H](C2CCC2)C1=O", "delta_h_relative_to_the_lowest_isomer_listed_ev": 0.021}